## Enthalpies of isomers (calculated, isolated molecules, 298.15 K, from a machine-learned potential, ±1.3 kJ/mol)

### C14H26FN4OP

isomer: enthalpy above the lowest of these (kJ/mol)
CC(=O)[C@](C)(N)[C@H]1CNC[C@H](P(C)C)[C@](F)(C#N)[C@@H](N)C1: 0
CC(=O)[C@](C)(N)[C@H]1CNC[C@@H](P(C)C)[C@@](F)(C#N)[C@H](N)C1: 5
CC(=O)[C@](C)(N)[C@H]1CNC[C@H](P(C)C)[C@](F)(C#N)[C@H](N)C1: 6
CC(=O)[C@](C)(N)[C@H]1CNC[C@H](P(C)C)[C@@](F)(C#N)[C@H](N)C1: 12

### C15H22F3NO

ON[C@H]1CCC[C@H](C#C[C@@H]2CCC[C@@H](C(F)(F)F)C2)C1: 0
ON[C@H]1CCC[C@H](C#C[C@@H]2CCC[C@H](C(F)(F)F)C2)C1: 1
ON[C@H]1CCC[C@@H](C#C[C@H]2CCC[C@H](C(F)(F)F)C2)C1: 9
ON[C@H]1CCC[C@H](C#C[C@H]2CCC[C@@H](C(F)(F)F)C2)C1: 25

### C5H6F2O3

O=C(O)CC(=O)CC(F)F: 0
O=CC[C@H](C(=O)O)C(F)F: 15
O=C[C@H](CC(F)F)C(=O)O: 18
O=C(CF)OC(=O)CCF: 60
O=CCOC(=O)CC(F)F: 63
O=CCC(=O)OCC(F)F: 69
O=C(/C=C(\O)C(F)F)CO: 92
O=C(CO)C(=O)CC(F)F: 100
O=C(CCO)C(=O)C(F)F: 134

### C9H12N4

c1nnc2c(n1)[C@H]1NCC[C@H]1CC2: 0
c1nnc2c(n1)[C@H]1NCC[C@@H]1CC2: 18